# Enthalpies of isomers (calculated, gas phase, 298.15 K)

## C7H6F2 (±1.7 kJ/mol)

isomer: ΔH relative to the lowest isomer listed (kJ/mol)
FC(F)c1ccccc1 (difluoromethylbenzene): 0.0
CC#CC#CCC(F)F: 293.4
C#CCC=C=CC(F)F: 336.5
C#CCCC#CC(F)F: 350.9
C#CCC1=C[C@H]1C(F)F: 402.1

## C16H25FN2O3S (±1.4 kJ/mol)

CC[C@H]1CC[C@@H](/N=N/[C@H]2OCSC[C@@H]2C(=O)OC)[C@H]2[C@H](F)[C@H]2C1: 0.0
CC[C@H]1CC[C@H](/N=N/[C@@H]2OCSC[C@H]2C(=O)OC)[C@H]2[C@@H](F)[C@@H]2C1: 32.3

## C15H26N2O5S (±1.4 kJ/mol)

CS(=O)(=O)[C@H]1CCCC[C@H]1C(=O)O[C@H]1C[C@H]2CN(CN)CO[C@H]21: 0.0
CS(=O)(=O)[C@H]1CCCC[C@H]1C(=O)O[C@H]1C[C@H]2CN(CN)CO[C@@H]21: 20.5
CS(=O)(=O)[C@H]1CCCC[C@H]1C(=O)O[C@@H]1C[C@@H]2CN(CN)CO[C@H]21: 24.5
CS(=O)(=O)[C@H]1CCCC[C@H]1C(=O)O[C@@H]1C[C@H]2CN(CN)CO[C@@H]21: 33.3

## C9H12O (±1.9 kJ/mol)

CC(C)c1ccccc1O: 0.0
c1cc2c(o1)CCCCC2: 54.9
C#C[C@H]1CC[C@H](C(C)=O)C1: 174.1
C=C/C=C/OCC(=C)C=C: 259.8
C=C(C)[C@H]1C=C1CC(C)=O: 294.7

## C8H11N5O2S (±1.1 kJ/mol)

O=C(N[C@H]1CO[C@H]2SCN[C@H]21)c1cnn[nH]1: 0.0
O=C(N[C@H]1CO[C@@H]2SCN[C@H]12)c1cnn[nH]1: 11.3
O=C(N[C@H]1CO[C@@H]2SCN[C@@H]12)c1cnn[nH]1: 78.6
O=C(N[C@H]1CO[C@H]2SCN[C@@H]21)c1cnn[nH]1: 79.1

## C10H19NO2S (±1 kJ/mol)

CS(=O)(=O)[C@]12CCCC[C@H]1NCCC2: 0.0
CS(=O)(=O)[C@]12CCCC[C@@H]1NCCC2: 9.3

## C7H13NOS (±0.8 kJ/mol)

CS[C@H]1NC(=O)[C@@H]1C(C)C: 0.0
CS[C@H]1NC(=O)[C@H]1C(C)C: 9.0

## C8H9F2N (±0.9 kJ/mol)

N#C[C@H]1C=CCC[C@H]1C(F)F: 0.0
N#C[C@H]1C=CCC[C@@H]1C(F)F: 0.3